# Electron affinities of radicals, calculated (gas phase, 298.15 K, machine-learned potential, ±1.9 kJ/mol)

| radical | anion | electron affinity (kJ/mol) |
| --- | --- | --- |
| [C]#CCCCCC=O | [C-]#CCCCCC=O | 302 |
| C#CCCC[CH]C=O | C#CCCC[CH-]C=O | 184 |
| [O]CC1CCCCC1 | [O-]CC1CCCCC1 | 181 |
| [CH2]S(=O)(=O)C=CC=O | [CH2-]S(=O)(=O)C=CC=O | 282 |